## Reaction thermochemistry (computed, gas phase, 298.15 K, machine-learned potential, ±3 kJ/mol)

reaction	type	reaction enthalpy (kJ/mol)
COC(=O)C(O)C(N)=O + C → CC(O)C(N)=O + COC=O	exchange of groups with methane	30
COC(=O)C(O)C(N)=O → COC(=O)C(=O)C(N)=O + [H][H]	loss of hydrogen from the alcohol	114
COC(=N)CCC(=O)O + CN → CNC(=O)CCC(=N)OC + O	condensation of the acid with methylamine	-29
COC(=N)CCC(=O)O → CCC(=N)OC + O=C=O	loss of carbon dioxide	-27
CC(=O)N1CCCO1 + C → CC + O=CN1CCCO1	exchange of groups with methane	38
CC(=O)N1CCCO1 + ClCl → CC(=O)N1OCCC1Cl + Cl	chlorination of a saturated carbon	-122
C#Cc1ccn[nH]1 + ClCl → C#Cc1cc(Cl)n[nH]1 + Cl	chlorination of the aromatic ring	-113
C#Cc1ccn[nH]1 + O[N+](=O)[O-] → C#Cc1cc([N+](=O)[O-])n[nH]1 + O	nitration of the aromatic ring with nitric acid	-106
C=Cc1cc(N)ccn1 + O[N+](=O)[O-] → C=Cc1nccc(N)c1[N+](=O)[O-] + O	nitration of the aromatic ring with nitric acid	-111
C=Cc1cc(N)ccn1 + Cl → CC(Cl)c1cc(N)ccn1	addition of hydrogen chloride to the C=C bond	-61
CS(=O)(=O)COB(O)O + ClCl → O=S(=O)(CCl)COB(O)O + Cl	chlorination of a saturated carbon	-95
CS(=O)(=O)COB(O)O + ClCl → CS(=O)(=O)C(Cl)OB(O)O + Cl	chlorination of a saturated carbon	-109
CC(C=O)C1CO1 + O → CC(C(O)O)C1CO1	hydration of the carbonyl group	-41
CC(C=O)C1CO1 + NO → CC(C=NO)C1CO1 + O	oxime formation	-55
OOCCS → O=CCS + O	loss of water from the hydroperoxide	-240
OOCCS + [H][H] → OCCS + O	reduction of the hydroperoxide with hydrogen	-320
C=CSC(C=C)C1CC1 + C=CC=C → C=CC(SC1CC=CCC1)C1CC1	Diels-Alder reaction with 1,3-butadiene	-164
C=CSC(C=C)C1CC1 + O → C=CSC(C(C)O)C1CC1	addition of water to the C=C bond	-53
C#CC1COC(C#C)C1 + [H][H] → C#CC1COC(C=C)C1	hydrogenation of the C#C bond to C=C	-180
C#CC1COC(C#C)C1 + C → C#C + C#CC1COC(C)C1	exchange of groups with methane	11
C=CCC=NC + C → C=CCC + C=NC	exchange of groups with methane	33
C=CCC=NC + C → C=C + CCC=NC	exchange of groups with methane	20
C=CC1CC1CC(C)=O + C#N → C=CC1CC1CC(C)(O)C#N	addition of hydrogen cyanide to the carbonyl group	-50
C=CC1CC1CC(C)=O + NO → C=CC1CC1CC(C)=NO + O	oxime formation	-42